Conformers, computed (gas phase, atoms numbered as in the SMILES, hydrogens last, machine-learned potential, ±0.4 kJ/mol)

**C[C@H]1CCCC[C@H]1S(=O)(=O)c1ccccc1**

| conformer | shape | ΔE (kJ/mol) |
| --- | --- | --- |
| 1 | C6-C7-S8-O9 45°; C7-S8-C11-C12 -80°; C1 on C2 axial; S8 on C7 equatorial | 0.00 |
| 2 | C6-C7-S8-O9 -68°; C7-S8-C11-C12 -103°; C1 on C2 axial; S8 on C7 equatorial | 2.60 |
| 3 | C6-C7-S8-O9 67°; C7-S8-C11-C12 -79°; C1 on C2 equatorial; S8 on C7 axial | 6.64 |
| 4 | C6-C7-S8-O9 167°; C7-S8-C11-C12 105°; C1 on C2 axial; S8 on C7 equatorial | 7.54 |
| 5 | C6-C7-S8-O9 91°; C7-S8-C11-C12 -116°; C1 on C2 equatorial; S8 on C7 axial | 8.33 |

**C[C@H]1CCCC[C@@H]1S(=O)(=O)c1ccccc1**

| conformer | shape | ΔE (kJ/mol) |
| --- | --- | --- |
| 1 | C6-C7-S8-O9 162°; C7-S8-C11-C12 -102°; C1 on C2 equatorial; S8 on C7 equatorial | 0.00 |
| 2 | C6-C7-S8-O9 44°; C7-S8-C11-C12 -90°; C1 on C2 equatorial; S8 on C7 equatorial | 0.80 |
| 3 | C6-C7-S8-O9 -89°; C7-S8-C11-C12 -66°; C1 on C2 equatorial; S8 on C7 equatorial | 4.13 |
| 4 | C6-C7-S8-O9 -76°; C7-S8-C11-C12 103°; C1 on C2 axial; S8 on C7 axial | 4.41 |
| 5 | C6-C7-S8-O9 173°; C7-S8-C11-C12 79°; C1 on C2 axial; S8 on C7 axial | 4.74 |

**C[C@H]1CCCC[C@]2(Cl)CCC[C@@]2(Cc2ccc3nnccc3c2)C1**

| conformer | shape | ΔE (kJ/mol) |
| --- | --- | --- |
| 1 | C11-C12-C13-C14 54°; C12-C13-C14-C15 -92° | 0.00 |
| 2 | C11-C12-C13-C14 58°; C12-C13-C14-C15 -93° | 11.56 |
| 3 | C11-C12-C13-C14 62°; C12-C13-C14-C15 89° | 11.85 |
| 4 | C11-C12-C13-C14 -56°; C12-C13-C14-C15 75° | 11.95 |
| 5 | C11-C12-C13-C14 73°; C12-C13-C14-C15 -16° | 18.03 |

**C[C@H]1CCCC[C@@]2(Cl)CCC[C@]2(Cc2ccc3nnccc3c2)C1**

| conformer | shape | ΔE (kJ/mol) |
| --- | --- | --- |
| 1 | C11-C12-C13-C14 -55°; C12-C13-C14-C15 -88° | 0.00 |
| 2 | C11-C12-C13-C14 -58°; C12-C13-C14-C15 -92° | 0.06 |
| 3 | C11-C12-C13-C14 -31°; C12-C13-C14-C15 -69° | 7.60 |
| 4 | C11-C12-C13-C14 -64°; C12-C13-C14-C15 87° | 9.85 |
| 5 | C11-C12-C13-C14 39°; C12-C13-C14-C15 -82° | 10.72 |

**C[C@H]1CCCC[C@H]2[C@H](B(O)O)[C@@H](C)[C@@]2(C(C)(C)C)C1**

| conformer | shape | ΔE (kJ/mol) |
| --- | --- | --- |
| 1 | C7-C8-B9-O10 -148°; C8-B9-O10-H34 3°; C8-B9-O11-H35 -2°; C12-C14-C15-C16 76° | 0.00 |
| 2 | C7-C8-B9-O10 -147°; C8-B9-O10-H34 2°; C8-B9-O11-H35 178°; C12-C14-C15-C16 -52° | 1.38 |
| 3 | C7-C8-B9-O10 -146°; C8-B9-O10-H34 -177°; C8-B9-O11-H35 177°; C12-C14-C15-C16 -44° | 3.85 |
| 4 | C7-C8-B9-O10 -120°; C8-B9-O10-H34 179°; C8-B9-O11-H35 -180°; C12-C14-C15-C16 -47° | 7.11 |

**C[C@H]1CCCC[C@H]2[C@@H](B(O)O)[C@H](C)[C@@]2(C(C)(C)C)C1**

| conformer | shape | ΔE (kJ/mol) |
| --- | --- | --- |
| 1 | C7-C8-B9-O10 -79°; C8-B9-O10-H34 -1°; C8-B9-O11-H35 0°; C12-C14-C15-C16 -163° | 0.00 |
| 2 | C7-C8-B9-O10 -84°; C8-B9-O10-H34 179°; C8-B9-O11-H35 -179°; C12-C14-C15-C16 -163° | 3.39 |
| 3 | C7-C8-B9-O10 91°; C8-B9-O10-H34 -179°; C8-B9-O11-H35 -2°; C12-C14-C15-C16 -51° | 6.10 |
| 4 | C7-C8-B9-O10 -86°; C8-B9-O10-H34 178°; C8-B9-O11-H35 -179°; C12-C14-C15-C16 -169° | 18.17 |
| 5 | C7-C8-B9-O10 -62°; C8-B9-O10-H34 -179°; C8-B9-O11-H35 178°; C12-C14-C15-C16 -50° | 21.97 |